Enthalpies of homolysis, calculated (isolated molecules, 298.15 K, some bonds left out, ±0.5 kcal/mol)

**CS(=O)(=O)c1c[nH]c(Cl)n1**

bond	radicals formed	enthalpy of homolysis (kcal/mol)
C-H	CS(=O)(=O)c1[c][nH]c(Cl)n1 + hydrogen atom ([H])	122.7
C-H	[CH2]S(=O)(=O)c1c[nH]c(Cl)n1 + hydrogen atom ([H])	102.5
C-Cl	CS(=O)(=O)c1c[nH][c]n1 + chlorine atom ([Cl])	96.7
N-H	CS(=O)(=O)C1=C[N]C(Cl)=N1 + hydrogen atom ([H])	93.3
C-S	C[S](=O)=O + Clc1n[c]c[nH]1	84.7
C-S	methyl radical ([CH3]) + O=[S](=O)c1c[nH]c(Cl)n1	71.6

**NCc1ccc(C(N)=O)s1**

bond	radicals formed	enthalpy of homolysis (kcal/mol)
C-H	NCc1[c]cc(C(N)=O)s1 + hydrogen atom ([H])	115.5
C-H	NCc1c[c]c(C(N)=O)s1 + hydrogen atom ([H])	114.6
N-H	[NH]C(=O)c1ccc(CN)s1 + hydrogen atom ([H])	110.7
C-C	NCc1cc[c]s1 + N[C]=O	105.8
N-H	[NH]Cc1ccc(C(N)=O)s1 + hydrogen atom ([H])	101.6
C-C	[CH2]N + NC(=O)c1cc[c]s1	100.7
C-N	NCc1ccc([C]=O)s1 + amino radical ([NH2])	96.8
C-H	N[CH]c1ccc(C(N)=O)s1 + hydrogen atom ([H])	77.0
C-N	amino radical ([NH2]) + [CH2]c1ccc(C(N)=O)s1	70.1

**CC(=O)OC(N)CCN**

bond	radicals formed	enthalpy of homolysis (kcal/mol)
N-H	CC(=O)OC([NH])CCN + hydrogen atom ([H])	103.2
C-O	acetyl radical (C[C]=O) + NCCC(N)[O]	100.6
C-H	CC(=O)OC(N)[CH]CN + hydrogen atom ([H])	100.5
N-H	CC(=O)OC(N)CC[NH] + hydrogen atom ([H])	100.4
C-H	[CH2]C(=O)OC(N)CCN + hydrogen atom ([H])	98.4
C-H	CC(=O)O[C](N)CCN + hydrogen atom ([H])	96.3
C-C	methyl radical ([CH3]) + NCCC(N)O[C]=O	92.9
C-H	CC(=O)OC(N)C[CH]N + hydrogen atom ([H])	92.0
C-N	CC(=O)O[CH]CCN + amino radical ([NH2])	91.8
C-C	CC(=O)O[CH]N + [CH2]CN	89.8
C-O	CC([O])=O + N[CH]CCN	89.7
C-N	[CH2]CC(N)OC(C)=O + amino radical ([NH2])	85.3
C-C	[CH2]C(N)OC(C)=O + [CH2]N	83.4

**N#CCS(=O)(=O)NCCO**

bond	radicals formed	enthalpy of homolysis (kcal/mol)
C-C	[C]#N + [CH2]S(=O)(=O)NCCO	118.5
O-H	N#CCS(=O)(=O)NCC[O] + hydrogen atom ([H])	106.1
N-H	N#CCS(=O)(=O)[N]CCO + hydrogen atom ([H])	103.5
C-O	[CH2]CNS(=O)(=O)CC#N + hydroxyl radical ([OH])	96.7
C-H	N#CCS(=O)(=O)N[CH]CO + hydrogen atom ([H])	96.6
C-H	N#C[CH]S(=O)(=O)NCCO + hydrogen atom ([H])	96.2
C-H	N#CCS(=O)(=O)NC[CH]O + hydrogen atom ([H])	95.4
C-N	N#CCS([NH])(=O)=O + [CH2]CO	93.8
C-C	[CH2]NS(=O)(=O)CC#N + [CH2]O	84.6
N-S	N#CC[S](=O)=O + [NH]CCO	78.1
C-S	[CH2]C#N + O=[S](=O)NCCO	63.0

**C=CC1CCCC([N+](=O)[O-])C1**

bond	radicals formed	enthalpy of homolysis (kcal/mol)
C-H	[CH]=CC1CCCC([N+](=O)[O-])C1 + hydrogen atom ([H])	111.2
C-H	C=[C]C1CCCC([N+](=O)[O-])C1 + hydrogen atom ([H])	108.4
C-H	C=CC1[CH]CCC([N+](=O)[O-])C1 + hydrogen atom ([H])	100.5
C-H	C=CC1[CH]C([N+](=O)[O-])CCC1 + hydrogen atom ([H])	100.1
C-C	vinyl radical ([CH]=C) + O=[N+]([O-])C1C[CH]CCC1	99.8
C-H	C=CC1C[CH]CC([N+](=O)[O-])C1 + hydrogen atom ([H])	99.1
C-H	C=CC1CCC[C]([N+](=O)[O-])C1 + hydrogen atom ([H])	94.6
C-H	C=C[C]1CCCC([N+](=O)[O-])C1 + hydrogen atom ([H])	83.9
C-N	C=CC1C[CH]CCC1 + O=[N+][O-]	62.9